# Computed electron affinities of radicals (isolated molecules, 298.15 K, ±0.02 eV)

radical	anion	electron affinity (eV)
C=C[CH]C(=O)OC(C)=O	C=C[CH-]C(=O)OC(C)=O	2.361
[CH2]C(=O)OC(=O)CC=C	C=CCC(=O)OC([CH2-])=O	2.608
C=CC[CH]C(=O)OC(=O)CC(F)F	C=CC[CH-]C(=O)OC(=O)CC(F)F	2.756
C=CCCC(=O)OC(=O)[CH]C(F)F	C=CCCC(=O)OC(=O)[CH-]C(F)F	3.213